**Calculated deprotonation enthalpies of C=C(O)CCC(=O)O (gas phase, 298.15 K, machine-learned potential, ±0.5 kcal/mol)**

| ion formed | atom | deprotonation enthalpy (kcal/mol) |
| --- | --- | --- |
| C=C(O)CCC(=O)[O-] | O | 328.7 |
| C=C(O)C[CH-]C(=O)O | C | 353.4 |